Conformers, calculated (isolated molecules, atoms numbered as in the SMILES, hydrogens last, ±0.1 kcal/mol):

**S[C@@H]1CCC[C@H](C2CC2)C1**

{"conformer": "1", "shape": "H11-S1-C2-C3 64°; C5-C6-C7-C8 83°; S1 on C2 equatorial; C7 on C6 equatorial", "energy_above_the_lowest_kcal_per_mol": 0.00}
{"conformer": "2", "shape": "H11-S1-C2-C3 -58°; C5-C6-C7-C8 83°; S1 on C2 equatorial; C7 on C6 equatorial", "energy_above_the_lowest_kcal_per_mol": 0.17}
{"conformer": "3", "shape": "H11-S1-C2-C3 63°; C5-C6-C7-C8 26°; S1 on C2 equatorial; C7 on C6 equatorial", "energy_above_the_lowest_kcal_per_mol": 1.67}
{"conformer": "4", "shape": "H11-S1-C2-C3 63°; C5-C6-C7-C8 -150°; S1 on C2 equatorial; C7 on C6 equatorial", "energy_above_the_lowest_kcal_per_mol": 1.70}
{"conformer": "5", "shape": "H11-S1-C2-C3 -57°; C5-C6-C7-C8 -46°; S1 on C2 equatorial; C7 on C6 equatorial", "energy_above_the_lowest_kcal_per_mol": 1.87}

**O=C[C@@H](Cl)Cc1ccc(F)cc1**

{"conformer": "1", "shape": "O1-C2-C3-Cl4 -117°; C2-C3-C5-C6 78°; C3-C5-C6-C7 85°", "energy_above_the_lowest_kcal_per_mol": 0.00}
{"conformer": "2", "shape": "O1-C2-C3-Cl4 -136°; C2-C3-C5-C6 172°; C3-C5-C6-C7 -81°", "energy_above_the_lowest_kcal_per_mol": 0.09}
{"conformer": "3", "shape": "O1-C2-C3-Cl4 -159°; C2-C3-C5-C6 -66°; C3-C5-C6-C7 89°", "energy_above_the_lowest_kcal_per_mol": 0.20}
{"conformer": "4", "shape": "O1-C2-C3-Cl4 124°; C2-C3-C5-C6 65°; C3-C5-C6-C7 79°", "energy_above_the_lowest_kcal_per_mol": 0.52}

**CC(=O)CC(=O)OCCc1ccccc1**

{"conformer": "1", "shape": "C1-C2-C4-C5 175°; C2-C4-C5-O6 92°; C4-C5-O7-C8 178°; C5-O7-C8-C9 -86°; O7-C8-C9-C10 -65°", "energy_above_the_lowest_kcal_per_mol": 0.00}
{"conformer": "2", "shape": "C1-C2-C4-C5 57°; C2-C4-C5-O6 19°; C4-C5-O7-C8 175°; C5-O7-C8-C9 -106°; O7-C8-C9-C10 58°", "energy_above_the_lowest_kcal_per_mol": 0.17}
{"conformer": "3", "shape": "C1-C2-C4-C5 -76°; C2-C4-C5-O6 65°; C4-C5-O7-C8 178°; C5-O7-C8-C9 -83°; O7-C8-C9-C10 -180°", "energy_above_the_lowest_kcal_per_mol": 0.53}
{"conformer": "4", "shape": "C1-C2-C4-C5 -72°; C2-C4-C5-O6 6°; C4-C5-O7-C8 180°; C5-O7-C8-C9 -82°; O7-C8-C9-C10 180°", "energy_above_the_lowest_kcal_per_mol": 0.58}
{"conformer": "5", "shape": "C1-C2-C4-C5 75°; C2-C4-C5-O6 -7°; C4-C5-O7-C8 -175°; C5-O7-C8-C9 75°; O7-C8-C9-C10 53°", "energy_above_the_lowest_kcal_per_mol": 0.63}

**CCO[C@@]1(OC)OCC[C@@H]2C[C@@H](NC)[C@H]21**

{"conformer": "1", "shape": "C1-C2-O3-C4 174°; C2-O3-C4-O5 -62°; O3-C4-O5-C6 -62°; C11-C12-N13-C14 -90°; hydrogen bond N13-H···O3 2.22 Å", "energy_above_the_lowest_kcal_per_mol": 0.00}
{"conformer": "2", "shape": "C1-C2-O3-C4 173°; C2-O3-C4-O5 -61°; O3-C4-O5-C6 -63°; C11-C12-N13-C14 -174°", "energy_above_the_lowest_kcal_per_mol": 0.44}
{"conformer": "3", "shape": "C1-C2-O3-C4 169°; C2-O3-C4-O5 44°; O3-C4-O5-C6 64°; C11-C12-N13-C14 -69°", "energy_above_the_lowest_kcal_per_mol": 1.52}